# Computed geometry and vibrations (gas phase, Å, at the energy minimum)

## CC(=O)c1cc(N(C)C)no1, C7H10N2O2

21
C7H10N2O2
O 0.996 0.887 1.060
H -3.962 -0.246 0.558
H 4.754 1.239 0.190
H 3.378 2.256 0.699
H 0.452 -0.600 -1.783
H -2.028 -2.362 -0.552
H 3.666 0.734 1.515
C -2.942 -0.151 0.922
N -0.374 0.646 1.172
H -2.756 -0.924 1.676
H -1.683 -1.345 -1.964
N -2.039 -0.265 -0.208
H -3.323 -1.437 -1.335
C -2.272 -1.420 -1.055
C 0.396 -0.147 -0.812
H -2.815 0.819 1.392
C -0.727 0.049 0.047
C 3.731 1.235 0.550
O 3.267 0.093 -1.503
C 1.422 0.401 -0.118
C 2.859 0.538 -0.452

Harmonic vibrations (cm^-1): 52, 65, 113, 125, 130, 177, 196, 223, 257, 311, 378, 410, 474, 527, 536, 606, 666, 674, 711, 816, 939, 946, 961, 1011, 1034, 1047, 1086, 1101, 1129, 1178, 1217, 1274, 1300, 1326, 1400, 1451, 1464, 1468, 1472, 1479, 1493, 1502, 1509, 1513, 1572, 1654, 1757, 2995, 3004, 3053, 3104, 3104, 3124, 3147, 3156, 3174, 3294
Zero-point energy: 105.6 kcal/mol
Entropy at 298.15 K (vibrations below 60 cm^-1 counted as 60): 440.5 J/(mol K)
Rotational constants (GHz): 2.946, 0.608, 0.511

## O=[N+]([O-])c1ccc(Cc2ccc(O)c(Cl)c2)cc1, C13H10ClNO3

28
C13H10ClNO3
C 1.883 0.483 -0.653
O -5.180 0.432 -2.115
C -1.737 1.739 -0.328
H -3.490 2.020 -1.563
C 3.652 -1.082 -0.184
O -4.945 -1.545 -1.264
C -1.467 -0.462 0.600
C 2.960 -0.272 -1.083
C 0.277 1.279 1.124
H 3.284 -0.255 -2.113
H -1.387 2.755 -0.450
N -4.584 -0.391 -1.437
C -3.343 0.039 -0.781
C 2.155 -0.346 1.576
C -2.639 -0.877 -0.011
H -0.897 -1.165 1.193
H -3.011 -1.883 0.095
H 1.350 1.098 -1.368
H 0.166 1.189 2.206
C -2.913 1.343 -0.954
O 4.696 -1.809 -0.642
C 1.465 0.460 0.680
Cl 4.095 -2.117 2.259
H 1.865 -0.392 2.617
H 5.059 -2.318 0.091
C -1.003 0.848 0.452
H 0.453 2.334 0.911
C 3.235 -1.106 1.142

Harmonic vibrations (cm^-1): 9, 12, 34, 54, 102, 140, 167, 185, 236, 275, 289, 327, 346, 391, 412, 417, 437, 452, 467, 518, 524, 541, 593, 640, 656, 696, 707, 731, 755, 798, 815, 842, 851, 867, 873, 899, 908, 947, 971, 985, 997, 1035, 1074, 1119, 1134, 1151, 1187, 1198, 1208, 1227, 1243, 1281, 1310, 1335, 1342, 1355, 1370, 1386, 1447, 1459, 1487, 1534, 1543, 1585, 1634, 1649, 1656, 1660, 3043, 3089, 3178, 3184, 3185, 3191, 3210, 3234, 3234, 3772
Zero-point energy: 129.8 kcal/mol
Entropy at 298.15 K (vibrations below 60 cm^-1 counted as 60): 521.7 J/(mol K)
Rotational constants (GHz): 0.928, 0.142, 0.140

## CN[C@@H]1C[C@@H](C#CCOC(=O)c2ccc(N)cn2)N[C@@H](OC)C1, C16H22N4O3

45
C16H22N4O3
H 7.567 1.912 -2.454
C -2.410 0.318 2.802
H 0.777 -1.426 4.352
H -1.558 0.996 2.842
C 5.584 0.281 -1.983
C -2.641 0.680 0.352
H 6.725 3.022 -3.376
O -1.044 -1.593 3.509
H -2.899 0.337 3.776
H -3.564 1.870 1.883
N 3.322 1.121 -3.383
C -5.436 0.232 2.825
H -5.574 1.293 3.075
C 4.421 1.860 -3.349
C 2.114 -0.896 -2.746
H -2.756 -1.783 2.532
H 0.586 -0.473 2.864
H -0.851 -2.021 1.072
H -5.020 -0.268 3.698
O 2.052 -1.973 -2.202
H -1.789 1.359 0.317
C 4.440 -0.497 -2.014
H -3.005 -1.413 0.111
N -4.579 0.023 1.668
H 0.143 -2.174 -3.623
N -1.225 -1.093 1.232
H 4.389 2.801 -3.889
C -3.346 0.806 1.698
C -0.833 -0.997 -2.182
H -3.319 0.952 -0.460
C -0.100 -1.129 -3.437
H -0.159 0.076 4.386
O 1.104 -0.349 -3.436
C -1.909 -1.090 2.520
C 3.333 -0.041 -2.724
C 0.098 -0.797 3.783
C 5.590 1.496 -2.666
H 4.383 -1.446 -1.503
N 6.680 2.352 -2.627
C -2.133 -0.745 0.135
H -6.412 -0.207 2.631
H -0.683 -0.734 -4.264
C -1.429 -0.875 -1.141
H 6.459 -0.042 -1.435
H -5.092 0.275 0.833

Harmonic vibrations (cm^-1): 4, 12, 21, 42, 57, 61, 73, 94, 104, 123, 140, 152, 155, 194, 243, 247, 259, 282, 296, 307, 318, 324, 328, 351, 352, 378, 382, 421, 442, 467, 492, 502, 532, 537, 572, 585, 628, 640, 660, 677, 717, 801, 805, 812, 830, 848, 858, 860, 867, 900, 921, 946, 971, 985, 989, 994, 1008, 1036, 1042, 1081, 1096, 1096, 1130, 1137, 1145, 1146, 1154, 1165, 1170, 1183, 1186, 1201, 1208, 1236, 1281, 1292, 1306, 1307, 1319, 1326, 1341, 1346, 1352, 1370, 1374, 1384, 1409, 1412, 1425, 1456, 1460, 1467, 1472, 1482, 1483, 1486, 1500, 1509, 1511, 1524, 1528, 1529, 1625, 1636, 1669, 1771, 2318, 2934, 2967, 2975, 3014, 3023, 3045, 3060, 3082, 3084, 3096, 3099, 3110, 3127, 3139, 3141, 3148, 3182, 3221, 3509, 3520, 3575, 3681
Zero-point energy: 236.4 kcal/mol
Entropy at 298.15 K (vibrations below 60 cm^-1 counted as 60): 666.2 J/(mol K)
Rotational constants (GHz): 0.443, 0.094, 0.087